Distorted molecules: computed positions (Å) and forces (eV/Å, ±0.009); atoms in the order of the SMILES, hydrogens last

CN[C@@H](C(=O)O)[C@@H]1CO1

Energy above the relaxed shape: 0.66 eV

18
positions, forces
C -1.47 1.64 -0.80 -0.03 -0.01 -0.02
N -0.94 0.81 0.28 0.03 -0.07 -0.01
C 0.17 -0.03 -0.16 0.48 0.55 -0.10
C 1.47 0.77 -0.13 -0.13 -0.03 -0.10
O 2.45 0.46 -0.75 0.04 0.01 0.00
O 1.43 1.82 0.70 0.02 0.06 0.04
C 0.31 -1.20 0.77 4.67 4.74 0.87
C 0.67 -2.52 0.27 2.35 -0.46 -0.56
O -0.57 -2.08 0.63 -7.63 -5.11 -0.30
H -1.80 1.06 -1.66 0.01 0.01 0.01
H -0.71 2.34 -1.13 0.00 -0.01 0.01
H -2.32 2.21 -0.42 0.00 0.01 0.00
H -1.67 0.21 0.64 -0.06 0.02 0.02
H 0.04 -0.41 -1.18 0.00 -0.03 0.01
H 0.51 1.85 1.03 0.02 -0.01 0.00
H 0.54 -0.95 1.80 0.40 0.33 0.10
H 1.15 -3.22 0.93 -0.08 0.00 0.03
H 0.85 -2.64 -0.79 -0.09 0.01 -0.02

C#CCN[C@@H](C(=O)O)c1ccc(F)cc1

Energy above the relaxed shape: 7.00 eV

25
positions, forces
C -1.99 1.74 2.94 1.21 4.68 14.44
C -2.09 1.38 1.88 -1.31 -3.40 -12.54
C -2.22 0.88 0.37 -3.84 2.25 4.70
N -1.78 -0.39 0.29 -3.40 -6.56 0.77
C -0.51 -0.62 0.73 3.03 -3.13 -0.18
C -0.17 -2.26 0.95 -16.84 1.47 -1.45
O -1.20 -3.14 0.97 5.88 3.99 0.14
O 0.98 -2.37 1.07 10.10 -6.11 2.53
C 0.46 -0.23 -0.31 5.45 4.83 -2.73
C 1.75 0.70 0.00 -5.93 -4.12 3.33
C 2.59 1.10 -0.98 2.16 1.89 8.11
C 2.23 0.84 -2.12 -0.36 -1.79 -13.50
F 3.18 1.33 -3.29 -2.32 -1.17 2.91
C 1.15 0.05 -2.65 1.76 1.84 -3.16
C 0.26 -0.40 -1.75 0.51 -0.04 4.98
H -1.91 2.11 4.10 -0.21 -1.23 -3.89
H -1.67 1.50 -0.21 1.50 2.01 -1.76
H -3.32 0.97 0.14 1.33 -0.13 -0.04
H -2.45 -1.15 0.80 1.88 2.39 -1.67
H -0.17 -0.12 1.63 -0.31 0.01 0.73
H 1.10 -3.40 1.35 0.24 2.85 -0.95
H 1.89 0.91 1.11 0.08 -0.18 -1.79
H 3.43 1.60 -0.57 1.01 0.72 -0.72
H 0.99 -0.06 -3.83 0.63 0.33 3.07
H -0.59 -0.92 -1.93 -2.26 -1.41 -1.32

CC(=O)NC[SiH2]C1CCC1

Energy above the relaxed shape: 7.89 eV

25
positions, forces
C 1.21 -0.41 -2.78 -2.19 4.69 -8.64
C 1.58 -0.14 -1.52 1.45 3.98 4.18
O 1.97 -1.05 -0.91 1.90 -4.68 4.08
N 1.66 1.16 -1.01 4.66 -7.18 2.63
C 1.92 1.50 0.30 -3.98 3.08 2.99
Si 0.23 1.34 1.59 -2.66 -1.45 -12.15
C -0.48 -0.49 1.18 -2.94 5.95 1.42
C -1.32 -0.82 -0.11 4.93 1.33 -2.55
C -2.30 -1.39 0.79 1.33 -2.78 1.23
C -1.91 -0.56 1.97 1.54 -4.19 1.63
H 1.07 0.94 -3.44 -0.09 -3.75 1.41
H 0.37 -1.02 -3.06 -0.87 0.02 0.64
H 1.98 -0.78 -3.42 1.04 -0.24 -0.02
H 1.16 1.61 -1.56 -5.45 6.55 -5.26
H 2.49 0.97 0.97 2.33 -1.88 0.22
H 2.09 2.57 0.48 0.53 -0.31 -0.68
H 0.44 1.62 2.75 1.68 1.69 8.48
H -0.90 2.59 1.01 1.57 -1.99 0.89
H 0.21 -1.08 1.64 1.69 -2.50 0.42
H -1.67 0.19 -0.62 0.93 -2.24 0.72
H -0.50 -1.51 -0.77 -3.06 1.68 1.04
H -3.23 -1.57 0.55 -5.38 0.58 -1.71
H -2.11 -2.47 0.91 1.11 0.28 0.68
H -1.99 -1.19 2.95 0.63 1.22 -1.48
H -2.50 0.27 2.16 -0.71 2.14 -0.16